## Calculated electron affinities of radicals (isolated molecules, 298.15 K, ±2 kJ/mol)

radical: anion | electron affinity (kJ/mol)
CC(C)CCC(C[NH])CC(C)C: CC(C)CCC(C[NH-])CC(C)C | 84
[NH]C1C=CC=C1: [NH-]C1C=CC=C1 | 94
CC(=O)NCNC(=O)[CH]CO: CC(=O)NCNC(=O)[CH-]CO | 208
[CH2]C(=O)NCNC(=O)CCO: [CH2-]C(=O)NCNC(=O)CCO | 214
CC(=O)c1cccc(C(=O)N[CH]S(C)(=O)=O)c1: CC(=O)c1cccc(C(=O)N[CH-]S(C)(=O)=O)c1 | 217
[CH2]C(=O)c1ccc(C(=O)OC)cn1: [CH2-]C(=O)c1ccc(C(=O)OC)cn1 | 218
[CH2]C(=O)c1cccc(C(=O)NCS(C)(=O)=O)c1: [CH2-]C(=O)c1cccc(C(=O)NCS(C)(=O)=O)c1 | 242
[CH2]S(=O)(=O)CNC(=O)c1cccc(C(C)=O)c1: [CH2-]S(=O)(=O)CNC(=O)c1cccc(C(C)=O)c1 | 263
CC(=O)[N]CNC(=O)CCO: CC(=O)[N-]CNC(=O)CCO | 327
CC(=O)NC[N]C(=O)CCO: CC(=O)NC[N-]C(=O)CCO | 340
CC(=O)c1cccc(C(=O)[N]CS(C)(=O)=O)c1: CC(=O)c1cccc(C(=O)[N-]CS(C)(=O)=O)c1 | 382